Enthalpies of isomers (computed, gas phase, 298.15 K)

C8H10N2O3S2 (±3 kJ/mol):

{"isomer": "CS(=O)(=O)NC(=S)NOc1ccccc1", "delta_h_relative_to_the_lowest_isomer_listed_kj_per_mol": 212.9}
{"isomer": "NC(=O)CNS(=O)(=O)c1cccc(S)c1", "delta_h_relative_to_the_lowest_isomer_listed_kj_per_mol": 0.0}
{"isomer": "NC(=O)c1cccc(S(=O)(=O)NCS)c1", "delta_h_relative_to_the_lowest_isomer_listed_kj_per_mol": 5.6}

C16H20N3O3PS (±1.4 kJ/mol):

{"isomer": "CP(C)[C@H]1C[C@H](/C=N\\O)[C@@]1(C)S(=O)(=O)c1ccnc2ccncc12", "delta_h_relative_to_the_lowest_isomer_listed_kj_per_mol": 16.7}
{"isomer": "CP(C)[C@H]1C[C@H](/C=N/O)[C@]1(C)S(=O)(=O)c1ccnc2ccncc12", "delta_h_relative_to_the_lowest_isomer_listed_kj_per_mol": 10.4}
{"isomer": "CP(C)[C@H]1C[C@@H](/C=N/O)[C@]1(C)S(=O)(=O)c1ccnc2ccncc12", "delta_h_relative_to_the_lowest_isomer_listed_kj_per_mol": 0.0}
{"isomer": "CP(C)[C@H]1C[C@H](/C=N/O)[C@@]1(C)S(=O)(=O)c1ccnc2ccncc12", "delta_h_relative_to_the_lowest_isomer_listed_kj_per_mol": 13.7}

C8H15NO4 (±1 kJ/mol):

{"isomer": "CO[C@H]1[C@@H](C=O)CO[C@@H]1CCNO", "delta_h_relative_to_the_lowest_isomer_listed_kj_per_mol": 9.6}
{"isomer": "CO[C@@H]1[C@@H](C=O)CO[C@H]1CCNO", "delta_h_relative_to_the_lowest_isomer_listed_kj_per_mol": 0.0}
{"isomer": "CO[C@H]1[C@@H](C=O)CO[C@H]1CCNO", "delta_h_relative_to_the_lowest_isomer_listed_kj_per_mol": 13.1}
{"isomer": "CO[C@H]1[C@H](C=O)CO[C@H]1CCNO", "delta_h_relative_to_the_lowest_isomer_listed_kj_per_mol": 13.4}